Calculated conformers of CCO[C@H]1CCC[C@H](Nc2c[nH]nc2CCO)C[C@@H]1C (gas phase, atoms numbered as in the SMILES, hydrogens last, ±0.1 kcal/mol)

conformer,shape,ΔE (kcal/mol)
1,C1-C2-O3-C4 84°; C2-O3-C4-C5 84°; C7-C8-N9-C10 166°; C8-N9-C10-C11 -40°; N13-C14-C15-C16 121°,0.00
2,C1-C2-O3-C4 84°; C2-O3-C4-C5 84°; C7-C8-N9-C10 65°; C8-N9-C10-C11 -113°; N13-C14-C15-C16 -31°; hydrogen bond O17-H···N13 2.05 Å,1.64
3,C1-C2-O3-C4 -180°; C2-O3-C4-C5 83°; C7-C8-N9-C10 166°; C8-N9-C10-C11 -70°; N13-C14-C15-C16 -101°,3.15
4,C1-C2-O3-C4 83°; C2-O3-C4-C5 85°; C7-C8-N9-C10 -73°; C8-N9-C10-C11 9°; N13-C14-C15-C16 108°,3.21
5,C1-C2-O3-C4 -180°; C2-O3-C4-C5 83°; C7-C8-N9-C10 -79°; C8-N9-C10-C11 23°; N13-C14-C15-C16 -73°; hydrogen bond O17-H···N13 2.16 Å,3.25